Conformers (calculated, gas phase, atoms numbered as in the SMILES, hydrogens last, from a machine-learned potential, ±0.4 kJ/mol)

**COCC(=O)CC(=O)c1ccc([N+](=O)[O-])cc1**

conformer: shape | energy above the lowest (kJ/mol)
1: C1-O2-C3-C4 -168°; O2-C3-C4-O5 -164°; C3-C4-C6-C7 59°; C4-C6-C7-O8 19°; C6-C7-C9-C10 173° | 0.00
2: C1-O2-C3-C4 -168°; O2-C3-C4-O5 -163°; C3-C4-C6-C7 64°; C4-C6-C7-O8 7°; C6-C7-C9-C10 180° | 0.08
3: C1-O2-C3-C4 74°; O2-C3-C4-O5 3°; C3-C4-C6-C7 86°; C4-C6-C7-O8 -90°; C6-C7-C9-C10 167° | 5.00
4: C1-O2-C3-C4 172°; O2-C3-C4-O5 143°; C3-C4-C6-C7 -79°; C4-C6-C7-O8 89°; C6-C7-C9-C10 -166° | 5.47
5: C1-O2-C3-C4 78°; O2-C3-C4-O5 -8°; C3-C4-C6-C7 -82°; C4-C6-C7-O8 93°; C6-C7-C9-C10 -169° | 6.22

**CC#CCN(C)C(=O)CO**

1: C3-C4-N5-C6 76°; C4-N5-C7-O8 171°; N5-C7-C9-O10 -179°; C7-C9-O10-H21 1°; hydrogen bond O10-H···O8 1.94 Å | 0.00
2: C3-C4-N5-C6 63°; C4-N5-C7-O8 -6°; N5-C7-C9-O10 179°; C7-C9-O10-H21 0°; hydrogen bond O10-H···O8 1.93 Å | 0.35
3: C3-C4-N5-C6 -66°; C4-N5-C7-O8 6°; N5-C7-C9-O10 -177°; C7-C9-O10-H21 -2°; hydrogen bond O10-H···O8 1.94 Å | 0.41
4: C3-C4-N5-C6 76°; C4-N5-C7-O8 167°; N5-C7-C9-O10 -59°; C7-C9-O10-H21 -65° | 17.44

**C#Cc1cc2cccc(C(=O)OC)c2[nH]1**

1: C8-C9-C10-O11 -180°; C9-C10-O12-C13 -180°; hydrogen bond N15-H···O11 2.17 Å | 0.00
2: C8-C9-C10-O11 0°; C9-C10-O12-C13 180° | 7.71

**COC(=O)c1coc(Cl)n1**

1: C1-O2-C3-O4 0°; O2-C3-C5-C6 -180° | 0.00
2: C1-O2-C3-O4 0°; O2-C3-C5-C6 0° | 2.36
3: C1-O2-C3-O4 173°; O2-C3-C5-C6 173° | 32.03

**C#C/C(CC(=O)O)=N\C**

1: C2-C3-C4-C5 -178°; C3-C4-C5-O6 177°; C4-C5-O7-H13 1°; hydrogen bond O7-H···N8 1.72 Å | 0.00
2: C2-C3-C4-C5 59°; C3-C4-C5-O6 -139°; C4-C5-O7-H13 179° | 8.90
3: C2-C3-C4-C5 68°; C3-C4-C5-O6 9°; C4-C5-O7-H13 -178° | 9.27
4: C2-C3-C4-C5 -60°; C3-C4-C5-O6 142°; C4-C5-O7-H13 -179° | 11.40
5: C2-C3-C4-C5 71°; C3-C4-C5-O6 3°; C4-C5-O7-H13 0° | 30.41

**CC(=O)Cc1cccc(C[Si](C)(C)C)c1**

1: C1-C2-C4-C5 72°; C2-C4-C5-C6 -118°; C8-C9-C10-Si11 91°; C9-C10-Si11-C12 -61° | 0.00
2: C1-C2-C4-C5 -58°; C2-C4-C5-C6 -71°; C8-C9-C10-Si11 91°; C9-C10-Si11-C12 -178° | 0.90
3: C1-C2-C4-C5 -74°; C2-C4-C5-C6 -66°; C8-C9-C10-Si11 86°; C9-C10-Si11-C12 55° | 1.03
4: C1-C2-C4-C5 -76°; C2-C4-C5-C6 112°; C8-C9-C10-Si11 88°; C9-C10-Si11-C12 -62° | 1.08
5: C1-C2-C4-C5 -60°; C2-C4-C5-C6 111°; C8-C9-C10-Si11 90°; C9-C10-Si11-C12 -178° | 1.46